**Enthalpies of isomers, calculated (isolated molecules, 298.15 K)**

**C4H7BFNO3 (±0.009 eV)**

| isomer | relative enthalpy (eV) |
| --- | --- |
| O=C1N[C@H](B(O)O)[C@@H]1CF | 0.000 |
| O=C1N[C@H](B(O)O)[C@H]1CF | 0.015 |

**C7H4F2N6O2S (±0.012 eV)**

| isomer | relative enthalpy (eV) |
| --- | --- |
| O=[N+]([O-])c1ccc(/C(=N/c2nnn[nH]2)C(F)F)s1 | 0.000 |
| O=[N+]([O-])c1ccc(/C(=N\c2nnn[nH]2)C(F)F)s1 | 0.149 |

**C6H11ClO3S (±0.02 eV)**

| isomer | relative enthalpy (eV) |
| --- | --- |
| CC(=O)C[C@H](Cl)CS(C)(=O)=O | 0.000 |
| CS(=O)(=O)C[C@H](CCl)CC=O | 0.310 |
| CS(=O)(=O)CC[C@H](Cl)[C@H]1CO1 | 1.302 |

**C4H10BNO2 (±0.016 eV)**

| isomer | relative enthalpy (eV) |
| --- | --- |
| CC[C@H]1C[N@@]1B(O)O | 0.000 |
| C/C(=C/CN)B(O)O | 0.016 |
| NC/C=C\CB(O)O | 0.063 |
| NCC/C=C/B(O)O | 0.200 |
| C=CC[C@H](N)B(O)O | 0.236 |
| C=CN(C)CB(O)O | 0.516 |

**C14H16O3 (±0.012 eV)**

| isomer | relative enthalpy (eV) |
| --- | --- |
| O=C(O)[C@H]1CCC(=O)[C@H](Cc2ccccc2)C1 | 0.000 |
| O=C(O)[C@H]1CCC(=O)[C@@H](Cc2ccccc2)C1 | 0.011 |

**C4H8N2O4 (±0.02 eV)**

| isomer | relative enthalpy (eV) |
| --- | --- |
| NCOC(=O)NCC(=O)O | 0.000 |
| NC(=O)COC(=O)NCO | 0.039 |
| NCNC(=O)OCC(=O)O | 0.063 |
| NCOC(=O)OCC(N)=O | 0.218 |
| CC(=O)NCOC[N+](=O)[O-] | 3.591 |

**C11H21FN2 (±0.01 eV)**

| isomer | relative enthalpy (eV) |
| --- | --- |
| CC(C)[C@H](N)[N@]1[C@H]2[C@H](F)CCC[C@]21C | 0.000 |
| CC(C)[C@H](N)[N@]1[C@H]2[C@@H](F)CCC[C@]21C | 0.017 |

**C10H21NO (±0.01 eV)**

| isomer | relative enthalpy (eV) |
| --- | --- |
| CCO[C@H]1C[C@H](C)N[C@@H]1C(C)C | 0.000 |
| CCO[C@H]1C[C@@H](C)N[C@H]1C(C)C | 0.035 |
| CCO[C@H]1C[C@H](C)N[C@H]1C(C)C | 0.082 |
| CCO[C@H]1C[C@@H](C)N[C@@H]1C(C)C | 0.087 |